Computed conformers (gas phase, atoms numbered as in the SMILES, hydrogens last, from a machine-learned potential, ±0.1 kcal/mol)

**FC(F)(F)[C@@H]1C=CCC[C@@H]1[C@H]1CO1**

conformer	shape	relative energy (kcal/mol)
1	F1-C2-C5-C6 -49°; C9-C10-C11-C12 96°	0.00
2	F1-C2-C5-C6 71°; C9-C10-C11-C12 -24°	0.04
3	F1-C2-C5-C6 179°; C9-C10-C11-C12 79°	0.44
4	F1-C2-C5-C6 55°; C9-C10-C11-C12 -57°	2.14

**FC(F)(F)[C@@H]1C=CCC[C@H]1[C@@H]1CO1**

conformer	shape	relative energy (kcal/mol)
1	F1-C2-C5-C6 -53°; C9-C10-C11-C12 38°	0.00
2	F1-C2-C5-C6 -51°; C9-C10-C11-C12 -77°	0.25

**FC(F)(F)[C@@H]1C=CCC[C@H]1[C@H]1CO1**

conformer	shape	relative energy (kcal/mol)
1	F1-C2-C5-C6 68°; C9-C10-C11-C12 -135°	0.00
2	F1-C2-C5-C6 -55°; C9-C10-C11-C12 -137°	0.33
3	F1-C2-C5-C6 66°; C9-C10-C11-C12 99°	0.37
4	F1-C2-C5-C6 64°; C9-C10-C11-C12 -8°	1.65
5	F1-C2-C5-C6 -63°; C9-C10-C11-C12 71°	3.39

**C=C[C@@H](CCO)N/C=C/[C@@H]1CO1**

conformer	shape	relative energy (kcal/mol)
1	C1-C2-C3-C4 115°; C2-C3-C4-C5 -174°; C3-C4-C5-O6 -70°; C4-C5-O6-H21 -68°; C2-C3-N7-C8 64°; hydrogen bond N7-H···O6 2.08 Å	0.00
2	C1-C2-C3-C4 111°; C2-C3-C4-C5 59°; C3-C4-C5-O6 68°; C4-C5-O6-H21 -40°; C2-C3-N7-C8 152°	0.12
3	C1-C2-C3-C4 -1°; C2-C3-C4-C5 -175°; C3-C4-C5-O6 -71°; C4-C5-O6-H21 50°; C2-C3-N7-C8 71°	0.18
4	C1-C2-C3-C4 115°; C2-C3-C4-C5 -177°; C3-C4-C5-O6 62°; C4-C5-O6-H21 -173°; C2-C3-N7-C8 -60°	2.46
5	C1-C2-C3-C4 118°; C2-C3-C4-C5 -74°; C3-C4-C5-O6 -177°; C4-C5-O6-H21 -62°; C2-C3-N7-C8 155°	2.52